Bonds broken and formed, calculated (gas phase, 298.15 K, bond dissociation enthalpies in kcal/mol, machine-learned potential, ±0.4 kcal/mol)

CN(C)CBr + CCl (chloromethane) → C (methane) + CN(C)C(Cl)Br; broken H-C in CN(C)CBr 98.5, C-Cl in CCl (chloromethane) 83.6; formed H-C in C (methane) 104.7, C-Cl in CN(C)C(Cl)Br 78.6; ΔH 182.1 - 183.3 = -1.2 kcal/mol

FC(F)(F)CBr + ClCl (chlorine) → Cl (hydrogen chloride) + FC(F)(F)C(Cl)Br; broken H-C in FC(F)(F)CBr 100.7, Cl-Cl in ClCl (chlorine) 57.8; formed H-Cl in Cl (hydrogen chloride) 103.0, C-Cl in FC(F)(F)C(Cl)Br 77.1; ΔH 158.5 - 180.1 = -21.6 kcal/mol